**Tautomeric equilibria, computed (gas phase, 298.15 K, from a machine-learned potential, ±1.5 kJ/mol)**

tautomer A: tautomer B; ΔH (A to B) (kJ/mol); ΔG (A to B) (kJ/mol); B at equilibrium (%)
- O=c1cncc[nH]1: Oc1cnccn1; -7; -6; 93
- S=c1cnc(Br)c[nH]1: Sc1cnc(Br)cn1; -20; -22; >99
- S=c1cnc(C2CC2)c[nH]1: Sc1cnc(C2CC2)cn1; -24; -26; >99
- S=c1cncc[nH]1: Sc1cnccn1; -11; -13; >99